Geometry (calculated, gas phase, Å, at the energy minimum):

**CCc1c(C(F)(F)F)csc1C(=O)NOCNC, C10H13F3N2O2S**

Rotational constants (GHz): 0.837, 0.183, 0.165

31
CCc1c(C(F)(F)F)csc1C(=O)NOCNC C10H13F3N2O2S
H -0.9549 1.0200 2.1418
H -3.2192 -0.6199 2.8266
F 1.3291 4.0024 -3.3801
S -1.1946 2.3188 -0.2021
H 2.6060 -0.1672 0.4896
C 2.9820 0.0550 -0.5080
F 1.4846 1.9738 -4.0837
C -0.1813 0.9238 -0.2778
H -0.6019 4.0710 -1.7848
H 1.3871 -0.9745 -1.5197
H -2.8499 -1.8892 0.8946
N -2.8084 -2.3496 1.7926
C 1.8485 0.0091 -1.5325
C -2.4993 -1.4363 2.8219
O -1.1687 -0.8444 2.7755
C -1.9598 -3.5352 1.7500
H -2.3020 -4.1850 0.9484
H -2.0731 -4.0742 2.6904
N -1.1208 0.0997 1.7591
C -0.3212 3.0924 -1.4354
C 0.7942 1.0402 -1.2427
H 3.4526 1.0370 -0.4924
H -0.9069 -3.3007 1.5938
C 0.6986 2.3078 -1.8942
H -2.4901 -1.9499 3.7814
H 3.7422 -0.6845 -0.7541
C 1.6009 2.7507 -2.9986
H 2.2481 0.1784 -2.5304
C -0.3921 -0.2314 0.6302
F 2.8901 2.7168 -2.6359
O -0.0198 -1.3550 0.3765

**CC(=O)Cc1ccc(C(C)(C)C)cc1, C13H18O**

Rotational constants (GHz): 1.663, 0.316, 0.305

32
CC(=O)Cc1ccc(C(C)(C)C)cc1 C13H18O
H -0.7159 -2.6629 -0.2689
C 3.1119 1.4866 -0.2620
H -2.1568 -1.4360 2.9800
C -3.1581 -2.2460 1.2621
H -4.5795 -0.8660 2.0406
H 3.8208 2.0866 -0.8344
C 0.4835 -0.9380 -0.7018
C -1.9009 -1.9819 2.0706
C 0.8988 0.3342 -0.3067
C 1.8791 1.1746 -1.1174
C 0.3774 0.8362 0.8895
H 3.0413 1.0977 -2.9232
C -0.9209 -1.1718 1.2565
H -3.5495 -0.1926 0.7855
H 1.9008 3.1065 -2.0949
O -3.3725 -3.3322 0.7708
H 2.8463 2.0444 0.6352
H -1.4744 -2.9458 2.3432
H 0.8557 -1.3705 -1.6186
C -4.1000 -1.0842 1.0851
C 2.3427 0.4583 -2.3831
C -0.4106 -1.6792 0.0651
H 3.6101 0.5673 0.0465
H -0.9016 0.5192 2.5773
C 1.2038 2.4882 -1.5273
H -4.8576 -1.3284 0.3475
H 0.3296 2.2951 -2.1497
H 2.8553 -0.4758 -2.1520
H 0.6707 1.8185 1.2353
H 1.5081 0.2394 -3.0494
H 0.8796 3.0581 -0.6574
C -0.5172 0.1005 1.6556

**CC#CCC(=O)CO, C6H8O2**

Rotational constants (GHz): 3.965, 0.999, 0.812

16
CC#CCC(=O)CO C6H8O2
H -1.2525 1.9844 0.5201
O -2.7358 0.6514 -1.1266
C -0.6803 1.3901 -0.1922
H 3.6339 0.3133 1.0812
C 2.7462 -0.1220 1.5351
H 2.7925 -1.2016 1.4063
H -0.4310 2.0586 -1.0192
H -2.8816 -1.2966 -1.6519
C -1.1537 -1.0821 -0.8890
H 2.7660 0.0950 2.6011
C -1.6232 0.3441 -0.7602
H -0.8935 -1.4461 0.1097
C 1.5363 0.4169 0.9223
O -2.1322 -1.8827 -1.4820
C 0.5364 0.8640 0.4186
H -0.2276 -1.0867 -1.4734